Enthalpies of isomers, calculated (gas phase, 298.15 K)

C16H29N3O3S (±4 kJ/mol):

{"isomer": "O=S(=O)(N[C@@H]1C[C@@H]2CCC[C@H](NO)[C@@H]2C1)[C@]12CC[C@H]1CCNC2", "enthalpy_above_the_lowest_of_these_kj_per_mol": 162.9}
{"isomer": "CC(=O)[C@@H]1NCC[C@@H]2CCC[C@]21S(=O)(=O)N[C@@H]1CCCCCN1", "enthalpy_above_the_lowest_of_these_kj_per_mol": 0.0}

C12H21NOS (±1 kJ/mol):

{"isomer": "CC[C@@H]1O[C@@H]2CNCC[C@]23CCC[C@@H]3S1", "enthalpy_above_the_lowest_of_these_kj_per_mol": 0.0}
{"isomer": "CC[C@@H]1O[C@@H]2CNCC[C@]23CCC[C@H]3S1", "enthalpy_above_the_lowest_of_these_kj_per_mol": 69.0}